Bonds broken and formed, computed (gas phase, 298.15 K, bond dissociation enthalpies in kJ/mol, ±2 kJ/mol)

CCCC(O)C(O)c1cccs1 + water (O) → CCCC(O)C(O)O + thiophene (c1ccsc1); broken C-C in CCCC(O)C(O)c1cccs1 437.3, O-H in water (O) 496.4; formed C-O in CCCC(O)C(O)O 419.1, C-H in thiophene (c1ccsc1) 493.2; ΔH 933.7 - 912.3 = 21.4 kJ/mol